## Calculated conformers (gas phase, atoms numbered as in the SMILES, hydrogens last, from a machine-learned potential, ±0.4 kJ/mol)

### O=C(Nc1ccccc1)[C@@H]1C[C@H]2CSCCCC[C@@H]21

| conformer | shape | ΔE (kJ/mol) |
| --- | --- | --- |
| 1 | O1-C2-N3-C4 2°; C2-N3-C4-C5 -3°; O1-C2-C10-C11 23° | 0.00 |
| 2 | O1-C2-N3-C4 5°; C2-N3-C4-C5 -6°; O1-C2-C10-C11 21° | 6.15 |
| 3 | O1-C2-N3-C4 3°; C2-N3-C4-C5 -7°; O1-C2-C10-C11 21° | 6.19 |
| 4 | O1-C2-N3-C4 2°; C2-N3-C4-C5 -175°; O1-C2-C10-C11 23° | 6.35 |
| 5 | O1-C2-N3-C4 -1°; C2-N3-C4-C5 -2°; O1-C2-C10-C11 -166° | 8.28 |

### O=C(Nc1ccccc1)[C@@H]1C[C@H]2CSCCCC[C@H]21

| conformer | shape | ΔE (kJ/mol) |
| --- | --- | --- |
| 1 | O1-C2-N3-C4 -3°; C2-N3-C4-C5 8°; O1-C2-C10-C11 63° | 0.00 |
| 2 | O1-C2-N3-C4 4°; C2-N3-C4-C5 174°; O1-C2-C10-C11 28° | 1.72 |
| 3 | O1-C2-N3-C4 1°; C2-N3-C4-C5 -1°; O1-C2-C10-C11 129° | 4.26 |
| 4 | O1-C2-N3-C4 0°; C2-N3-C4-C5 5°; O1-C2-C10-C11 29° | 7.96 |
| 5 | O1-C2-N3-C4 -4°; C2-N3-C4-C5 -175°; O1-C2-C10-C11 85° | 8.34 |

### COC[C@@H](CC(=O)O)N=O

| conformer | shape | ΔE (kJ/mol) |
| --- | --- | --- |
| 1 | C1-O2-C3-C4 -176°; O2-C3-C4-C5 -52°; C3-C4-C5-C6 -170°; C4-C5-C6-O7 14°; C5-C6-O8-H19 -179° | 0.00 |
| 2 | C1-O2-C3-C4 177°; O2-C3-C4-C5 178°; C3-C4-C5-C6 -72°; C4-C5-C6-O7 -3°; C5-C6-O8-H19 179° | 1.32 |
| 3 | C1-O2-C3-C4 178°; O2-C3-C4-C5 178°; C3-C4-C5-C6 -173°; C4-C5-C6-O7 6°; C5-C6-O8-H19 -180° | 3.15 |
| 4 | C1-O2-C3-C4 -177°; O2-C3-C4-C5 52°; C3-C4-C5-C6 -85°; C4-C5-C6-O7 -39°; C5-C6-O8-H19 178° | 5.79 |
| 5 | C1-O2-C3-C4 -172°; O2-C3-C4-C5 64°; C3-C4-C5-C6 -68°; C4-C5-C6-O7 128°; C5-C6-O8-H19 180° | 6.84 |

### C=CC[C@@H]1CN1c1ccc(OC)cc1

| conformer | shape | ΔE (kJ/mol) |
| --- | --- | --- |
| 1 | C1-C2-C3-C4 118°; C2-C3-C4-C5 147°; C5-N6-C7-C8 126°; C9-C10-O11-C12 0° | 0.00 |
| 2 | C1-C2-C3-C4 119°; C2-C3-C4-C5 145°; C5-N6-C7-C8 126°; C9-C10-O11-C12 179° | 0.08 |
| 3 | C1-C2-C3-C4 -111°; C2-C3-C4-C5 154°; C5-N6-C7-C8 -51°; C9-C10-O11-C12 -179° | 2.43 |
| 4 | C1-C2-C3-C4 118°; C2-C3-C4-C5 -89°; C5-N6-C7-C8 130°; C9-C10-O11-C12 179° | 4.04 |
| 5 | C1-C2-C3-C4 3°; C2-C3-C4-C5 -87°; C5-N6-C7-C8 -56°; C9-C10-O11-C12 -179° | 4.05 |

### C#CC[C@@](O)(C#N)CCO

| conformer | shape | ΔE (kJ/mol) |
| --- | --- | --- |
| 1 | C2-C3-C4-O5 -177°; C3-C4-O5-H14 -163°; C3-C4-C8-C9 -174°; C4-C8-C9-O10 -59°; C8-C9-O10-H19 168°; hydrogen bond O5-H···O10 1.90 Å | 0.00 |
| 2 | C2-C3-C4-O5 179°; C3-C4-O5-H14 -82°; C3-C4-C8-C9 51°; C4-C8-C9-O10 56°; C8-C9-O10-H19 -180°; hydrogen bond O5-H···O10 1.93 Å | 10.19 |
| 3 | C2-C3-C4-O5 -54°; C3-C4-O5-H14 53°; C3-C4-C8-C9 -173°; C4-C8-C9-O10 85°; C8-C9-O10-H19 -74° | 11.12 |
| 4 | C2-C3-C4-O5 -55°; C3-C4-O5-H14 49°; C3-C4-C8-C9 65°; C4-C8-C9-O10 -77°; C8-C9-O10-H19 -179° | 12.46 |
| 5 | C2-C3-C4-O5 -55°; C3-C4-O5-H14 52°; C3-C4-C8-C9 179°; C4-C8-C9-O10 178°; C8-C9-O10-H19 178° | 13.03 |

### OCCc1c[nH]cc1/C=N/C1(Cl)CCCC1

| conformer | shape | ΔE (kJ/mol) |
| --- | --- | --- |
| 1 | H17-O1-C2-C3 20°; O1-C2-C3-C4 61°; C2-C3-C4-C5 95°; C7-C8-C9-N10 -169°; C9-N10-C11-Cl12 3°; hydrogen bond O1-H···N10 1.90 Å | 0.00 |
| 2 | H17-O1-C2-C3 -63°; O1-C2-C3-C4 172°; C2-C3-C4-C5 104°; C7-C8-C9-N10 -179°; C9-N10-C11-Cl12 2° | 8.05 |
| 3 | H17-O1-C2-C3 54°; O1-C2-C3-C4 -61°; C2-C3-C4-C5 98°; C7-C8-C9-N10 -3°; C9-N10-C11-Cl12 1° | 10.10 |
| 4 | H17-O1-C2-C3 -179°; O1-C2-C3-C4 177°; C2-C3-C4-C5 103°; C7-C8-C9-N10 180°; C9-N10-C11-Cl12 -2° | 10.18 |
| 5 | H17-O1-C2-C3 -55°; O1-C2-C3-C4 62°; C2-C3-C4-C5 -99°; C7-C8-C9-N10 179°; C9-N10-C11-Cl12 -3° | 10.93 |